**Conformers (computed, gas phase, atoms numbered as in the SMILES, hydrogens last, ±0.004 eV)**

**CC(=O)OBCCF**

| conformer | shape | relative energy (eV) |
| --- | --- | --- |
| 1 | C1-C2-O4-B5 151°; C2-O4-B5-C6 173°; O4-B5-C6-C7 -1°; B5-C6-C7-F8 -179° | 0.000 |
| 2 | C1-C2-O4-B5 -161°; C2-O4-B5-C6 -176°; O4-B5-C6-C7 16°; B5-C6-C7-F8 64° | 0.027 |
| 3 | C1-C2-O4-B5 -157°; C2-O4-B5-C6 -171°; O4-B5-C6-C7 -165°; B5-C6-C7-F8 -176° | 0.034 |
| 4 | C1-C2-O4-B5 149°; C2-O4-B5-C6 -10°; O4-B5-C6-C7 -149°; B5-C6-C7-F8 61° | 0.036 |
| 5 | C1-C2-O4-B5 179°; C2-O4-B5-C6 0°; O4-B5-C6-C7 -179°; B5-C6-C7-F8 -179° | 0.076 |

**C#CCc1ccc(-c2ccc(N)cc2)[nH]1**

| conformer | shape | relative energy (eV) |
| --- | --- | --- |
| 1 | C2-C3-C4-C5 155°; C6-C7-C8-C9 152°; C10-C11-N12-H23 -27° | 0.000 |
| 2 | C2-C3-C4-C5 -158°; C6-C7-C8-C9 -27°; C10-C11-N12-H23 157° | 0.005 |

**COc1ccc(C[C@H](O)[C@H](O)C(N)=O)cc1**

| conformer | shape | relative energy (eV) |
| --- | --- | --- |
| 1 | C1-O2-C3-C4 -1°; C5-C6-C7-C8 97°; C6-C7-C8-O9 -58°; C7-C8-O9-H25 49°; C7-C8-C10-O11 -50°; hydrogen bond O11-H···O14 1.92 Å; hydrogen bond N13-H···O9 2.01 Å | 0.000 |
| 2 | C1-O2-C3-C4 180°; C5-C6-C7-C8 97°; C6-C7-C8-O9 -58°; C7-C8-O9-H25 49°; C7-C8-C10-O11 -51°; hydrogen bond O11-H···O14 1.91 Å; hydrogen bond N13-H···O9 2.01 Å | 0.004 |
| 3 | C1-O2-C3-C4 -180°; C5-C6-C7-C8 -62°; C6-C7-C8-O9 77°; C7-C8-O9-H25 -172°; C7-C8-C10-O11 -50°; hydrogen bond O9-H···O14 1.92 Å | 0.038 |
| 4 | C1-O2-C3-C4 0°; C5-C6-C7-C8 -112°; C6-C7-C8-O9 -161°; C7-C8-O9-H25 -77°; C7-C8-C10-O11 68°; hydrogen bond O9-H···O11 2.19 Å; hydrogen bond O11-H···O14 1.94 Å | 0.119 |
| 5 | C1-O2-C3-C4 -179°; C5-C6-C7-C8 -137°; C6-C7-C8-O9 176°; C7-C8-O9-H25 -176°; C7-C8-C10-O11 -180°; hydrogen bond O9-H···O11 2.27 Å; hydrogen bond O11-H···O14 1.92 Å | 0.144 |

**O=[N+]([O-])CCCc1ccc(C(F)(F)F)cc1**

| conformer | shape | relative energy (eV) |
| --- | --- | --- |
| 1 | O1-N2-C4-C5 -115°; N2-C4-C5-C6 64°; C4-C5-C6-C7 64°; C5-C6-C7-C8 -100°; C9-C10-C11-F12 -33° | 0.000 |
| 2 | O1-N2-C4-C5 -57°; N2-C4-C5-C6 -60°; C4-C5-C6-C7 -179°; C5-C6-C7-C8 -89°; C9-C10-C11-F12 -30° | 0.040 |
| 3 | O1-N2-C4-C5 -93°; N2-C4-C5-C6 179°; C4-C5-C6-C7 60°; C5-C6-C7-C8 70°; C9-C10-C11-F12 -30° | 0.067 |
| 4 | O1-N2-C4-C5 -86°; N2-C4-C5-C6 -178°; C4-C5-C6-C7 -61°; C5-C6-C7-C8 -69°; C9-C10-C11-F12 -154° | 0.068 |
| 5 | O1-N2-C4-C5 -87°; N2-C4-C5-C6 -180°; C4-C5-C6-C7 -179°; C5-C6-C7-C8 -89°; C9-C10-C11-F12 -30° | 0.079 |

**C=CC[C@H](O)/C=C/C(=O)SC**

| conformer | shape | relative energy (eV) |
| --- | --- | --- |
| 1 | C1-C2-C3-C4 107°; C2-C3-C4-O5 -62°; C3-C4-O5-H18 45°; C3-C4-C6-C7 119°; C6-C7-C8-O9 1° | 0.000 |
| 2 | C1-C2-C3-C4 -104°; C2-C3-C4-O5 62°; C3-C4-O5-H18 -44°; C3-C4-C6-C7 126°; C6-C7-C8-O9 2° | 0.012 |
| 3 | C1-C2-C3-C4 105°; C2-C3-C4-O5 -62°; C3-C4-O5-H18 45°; C3-C4-C6-C7 119°; C6-C7-C8-O9 -180° | 0.046 |
| 4 | C1-C2-C3-C4 -104°; C2-C3-C4-O5 62°; C3-C4-O5-H18 -45°; C3-C4-C6-C7 126°; C6-C7-C8-O9 -175° | 0.052 |
| 5 | C1-C2-C3-C4 -110°; C2-C3-C4-O5 -59°; C3-C4-O5-H18 69°; C3-C4-C6-C7 121°; C6-C7-C8-O9 -1° | 0.075 |

**C=CC[C@H](O)/C=C\C(=O)SC**

| conformer | shape | relative energy (eV) |
| --- | --- | --- |
| 1 | C1-C2-C3-C4 105°; C2-C3-C4-O5 -63°; C3-C4-O5-H18 48°; C3-C4-C6-C7 -84°; C6-C7-C8-O9 11° | 0.000 |
| 2 | C1-C2-C3-C4 117°; C2-C3-C4-O5 -176°; C3-C4-O5-H18 167°; C3-C4-C6-C7 -169°; C6-C7-C8-O9 -17°; hydrogen bond O5-H···O9 2.02 Å | 0.044 |
| 3 | C1-C2-C3-C4 -104°; C2-C3-C4-O5 62°; C3-C4-O5-H18 -41°; C3-C4-C6-C7 -85°; C6-C7-C8-O9 10° | 0.050 |
| 4 | C1-C2-C3-C4 -114°; C2-C3-C4-O5 -171°; C3-C4-O5-H18 -65°; C3-C4-C6-C7 80°; C6-C7-C8-O9 3°; hydrogen bond O5-H···O9 1.82 Å | 0.052 |
| 5 | C1-C2-C3-C4 -116°; C2-C3-C4-O5 -171°; C3-C4-O5-H18 -65°; C3-C4-C6-C7 84°; C6-C7-C8-O9 -3°; hydrogen bond O5-H···O9 1.82 Å | 0.053 |